Torsional energies (calculated, gas phase, the rest relaxed at each angle, atoms numbered as in the SMILES, hydrogens last, from a machine-learned potential, ±0.1 kcal/mol)

FC[SiH2][SiH3]:

| F1-C2-Si3-Si4 angle (degrees) | energy (kcal/mol) |
| --- | --- |
| 0 | 1.1 |
| 30 | 0.4 |
| 60 | 0.0 |
| 90 | 1.1 |
| 120 | 2.2 |
| 150 | 1.1 |
| 180 | 0.1 |
| 210 | 1.1 |
| 240 | 2.2 |
| 270 | 1.1 |
| 300 | 0.0 |
| 330 | 0.4 |

S[C@@H]1C=CCCC1:

| H8-S1-C2-C3 angle (degrees) | energy (kcal/mol) |
| --- | --- |
| 0 | 2.0 |
| 30 | 0.8 |
| 60 | 0.0 |
| 90 | 0.9 |
| 120 | 2.2 |
| 150 | 1.7 |
| 180 | 0.8 |
| 210 | 1.2 |
| 240 | 1.8 |
| 270 | 1.3 |
| 300 | 0.8 |
| 330 | 1.6 |

Cc1ccc([C@H]2CC[C@@H](CCl)CC2)cc1:

| C8-C9-C10-Cl11 angle (degrees) | energy (kcal/mol) |
| --- | --- |
| 0 | 5.5 |
| 30 | 3.4 |
| 60 | 0.5 |
| 90 | 2.6 |
| 120 | 5.6 |
| 150 | 3.2 |
| 180 | 0.1 |
| 210 | 1.3 |
| 240 | 3.6 |
| 270 | 1.6 |
| 300 | 0.0 |
| 330 | 2.7 |